Bond dissociation enthalpies of N#CC(N)C[SiH3], computed (gas phase, 298.15 K, ±1.8 kJ/mol):

bond: radicals formed; bond dissociation enthalpy (kJ/mol)
- C-C: N#C[CH]N + [CH2][SiH3]; 296
- C-N: N#C[CH]C[SiH3] + [NH2]; 315
- C-H: N#C[C](N)C[SiH3] + [H]; 341
- C-Si: [CH2]C(N)C#N + [SiH3]; 363
- Si-H: N#CC(N)C[SiH2] + [H]; 388
- C-H: N#CC(N)[CH][SiH3] + [H]; 410
- N-H: N#CC([NH])C[SiH3] + [H]; 430
- C-C: [C]#N + N[CH]C[SiH3]; 463